Bonds broken and formed (computed, isolated molecules, 298.15 K, bond dissociation enthalpies in kcal/mol, from a machine-learned potential, ±0.6 kcal/mol)

OCCC1=CC1c1cccs1 + ClCl → OCCC1=CC1c1sccc1Cl + Cl
Broken: C-H in OCCC1=CC1c1cccs1 115.6, Cl-Cl in ClCl 57.8
Formed: C-Cl in OCCC1=CC1c1sccc1Cl 98.0, H-Cl in Cl 103.0
ΔH = 173.4 - 201.0 = -27.6 kcal/mol